Bonds broken and formed (calculated, isolated molecules, 298.15 K, bond dissociation enthalpies in kJ/mol, ±2 kJ/mol)

C=CC1CC(OC)CN1 + ClCl (chlorine) → Cl (hydrogen chloride) + C=CC1NCC(OC)C1Cl; broken H-C in C=CC1CC(OC)CN1 412.3, Cl-Cl in ClCl (chlorine) 242.0; formed H-Cl in Cl (hydrogen chloride) 431.1, C-Cl in C=CC1NCC(OC)C1Cl 351.2; ΔH 654.3 - 782.3 = -128.0 kJ/mol